Reaction enthalpies from bond strengths, calculated (isolated molecules, 298.15 K, bond dissociation enthalpies in kcal/mol, ±0.5 kcal/mol)

C#CC(C)(C)CC#N + Cl -> C#CC(C)(C)Cl + CC#N: ΔH 6.3 kcal/mol
  broken: C-C in C#CC(C)(C)CC#N 70.2, Cl-H in Cl 103.0
  formed: C-Cl in C#CC(C)(C)Cl 70.6, C-H in CC#N 96.3

C#CC(C)(C)CC(C)=O + ClCl -> CC(=O)CCl + C#CC(C)(C)Cl: ΔH -19.4 kcal/mol
  broken: C-C in C#CC(C)(C)CC(C)=O 69.6, Cl-Cl in ClCl 57.8
  formed: C-Cl in CC(=O)CCl 76.2, C-Cl in C#CC(C)(C)Cl 70.6